Computed positions (Å), relaxed molecules. Atoms in the order of the SMILES, hydrogens last

# CC#C/C=C\C=C/SC

atom x y z
C1 -2.350 2.908 -2.483
C2 -1.744 2.482 -1.227
C3 -1.236 2.124 -0.188
C4 -0.647 1.719 1.041
C5 0.066 0.583 1.198
C6 0.304 -0.375 0.145
C7 1.080 -1.470 0.265
S8 2.014 -1.873 1.683
C9 2.280 -3.626 1.369
H10 -1.746 2.586 -3.329
H11 -3.345 2.479 -2.596
H12 -2.441 3.991 -2.521
H13 -0.790 2.372 1.890
H14 0.478 0.369 2.177
H15 -0.173 -0.191 -0.810
H16 1.199 -2.145 -0.573
H17 2.949 -3.987 2.147
H18 1.345 -4.176 1.415
H19 2.756 -3.770 0.401

# O=[N+]([O-])c1ccc([C@H]2C[C@@H]2/C=C\B(O)O)cc1

atom x y z
O1 0.387 5.386 -0.260
N2 1.282 4.790 0.322
O3 2.240 5.328 0.860
C4 1.204 3.327 0.377
C5 0.143 2.689 -0.242
C6 0.076 1.302 -0.188
C7 1.053 0.566 0.482
C8 1.010 -0.920 0.544
C9 0.460 -1.619 1.752
C10 -0.309 -1.649 0.454
C11 -0.361 -2.895 -0.323
C12 -1.308 -3.244 -1.211
B13 -2.548 -2.411 -1.649
O14 -2.707 -1.106 -1.276
O15 -3.527 -2.943 -2.447
C16 2.112 1.246 1.094
C17 2.198 2.628 1.047
H18 -0.604 3.274 -0.756
H19 -0.740 0.787 -0.677
H20 1.849 -1.413 0.067
H21 0.057 -1.006 2.544
H22 0.945 -2.531 2.071
H23 -1.189 -1.027 0.410
H24 0.464 -3.580 -0.142
H25 -1.174 -4.216 -1.678
H26 -3.523 -0.750 -1.634
H27 -3.375 -3.859 -2.674
H28 2.873 0.681 1.616
H29 3.008 3.165 1.514

# C=CCN(C(=O)O)[S@](C)=O

atom x y z
C1 1.653 0.394 -2.071
C2 1.103 -0.513 -1.267
C3 1.071 -0.379 0.223
N4 -0.289 -0.491 0.767
C5 -0.783 -1.752 0.973
O6 -0.210 -2.762 0.643
O7 -1.997 -1.743 1.559
S8 -1.013 0.887 1.482
C9 -1.201 1.830 -0.030
O10 0.034 1.586 2.236
H11 2.096 1.300 -1.674
H12 1.687 0.254 -3.141
H13 0.672 -1.420 -1.672
H14 1.469 0.581 0.551
H15 1.667 -1.165 0.685
H16 -2.236 -2.671 1.656
H17 -0.228 1.963 -0.493
H18 -1.611 2.793 0.269
H19 -1.885 1.309 -0.696

# N[C@H](Br)CCOC(F)(F)F

atom x y z
N1 1.890 0.123 -2.153
C2 1.092 0.455 -1.043
Br3 1.995 1.774 0.206
C4 0.722 -0.775 -0.242
C5 -0.225 -0.520 0.902
O6 -1.429 0.024 0.327
C7 -2.415 0.261 1.198
F8 -2.065 1.132 2.150
F9 -3.446 0.756 0.538
F10 -2.816 -0.851 1.829
H11 2.127 0.927 -2.714
H12 2.739 -0.355 -1.886
H13 0.218 1.017 -1.353
H14 0.263 -1.478 -0.938
H15 1.629 -1.237 0.154
H16 -0.464 -1.451 1.414
H17 0.186 0.196 1.611

# O=C(OCBr)OCc1ccc(Cl)cc1

atom x y z
O1 0.906 -2.000 0.308
C2 -0.242 -2.017 -0.041
O3 -1.216 -2.765 0.515
C4 -0.783 -3.634 1.524
Br5 -0.104 -5.297 0.787
O6 -0.792 -1.320 -1.024
C7 0.101 -0.384 -1.671
C8 0.199 0.896 -0.899
C9 1.274 1.140 -0.047
C10 1.346 2.320 0.684
C11 0.328 3.255 0.558
Cl12 0.408 4.725 1.465
C13 -0.753 3.035 -0.287
C14 -0.810 1.853 -1.011
H15 0.023 -3.204 2.105
H16 -1.653 -3.889 2.113
H17 -0.355 -0.222 -2.643
H18 1.075 -0.854 -1.792
H19 2.052 0.396 0.055
H20 2.176 2.514 1.346
H21 -1.531 3.780 -0.371
H22 -1.648 1.672 -1.670

# Cc1ccc([C@H](F)CC(C)C)cc1

atom x y z
C1 -3.315 3.760 0.266
C2 -2.212 2.741 0.334
C3 -2.457 1.453 0.812
C4 -1.430 0.525 0.917
C5 -0.131 0.858 0.537
C6 0.950 -0.185 0.614
F7 2.200 0.435 0.612
C8 0.899 -1.153 -0.553
C9 1.992 -2.220 -0.545
C10 1.894 -3.059 -1.813
C11 1.909 -3.112 0.688
C12 0.122 2.137 0.054
C13 -0.911 3.064 -0.041
H14 -3.381 4.319 1.200
H15 -4.279 3.284 0.098
H16 -3.140 4.474 -0.536
H17 -3.460 1.177 1.110
H18 -1.640 -0.467 1.299
H19 0.874 -0.717 1.564
H20 0.957 -0.565 -1.473
H21 -0.084 -1.634 -0.545
H22 2.958 -1.709 -0.540
H23 1.969 -2.438 -2.706
H24 2.689 -3.804 -1.851
H25 0.939 -3.586 -1.850
H26 2.066 -2.555 1.610
H27 2.664 -3.897 0.646
H28 0.931 -3.595 0.744
H29 1.126 2.408 -0.235
H30 -0.699 4.059 -0.416

# COC[C@H]1CC[C@@H](CCl)C1=O

atom x y z
C1 1.848 -1.839 -1.594
O2 0.858 -1.126 -0.886
C3 -0.095 -0.557 -1.760
C4 -1.056 0.278 -0.936
C5 -1.751 -0.480 0.202
C6 -0.903 -0.208 1.456
C7 -0.418 1.229 1.279
C8 0.862 1.597 1.986
Cl9 0.654 1.538 3.762
C10 -0.264 1.378 -0.231
O11 0.401 2.217 -0.788
H12 1.406 -2.662 -2.163
H13 2.386 -1.182 -2.281
H14 2.543 -2.243 -0.862
H15 0.403 0.084 -2.495
H16 -0.636 -1.348 -2.293
H17 -1.760 0.745 -1.626
H18 -1.841 -1.544 -0.008
H19 -2.757 -0.083 0.346
H20 -1.460 -0.347 2.378
H21 -0.043 -0.876 1.467
H22 -1.209 1.926 1.576
H23 1.178 2.604 1.732
H24 1.655 0.896 1.739

# CC(=O)NC(=O)NCCl

atom x y z
C1 0.341 -0.159 2.899
C2 0.421 0.117 1.422
O3 1.332 0.766 0.941
N4 -0.610 -0.402 0.676
C5 -0.830 -0.329 -0.713
O6 -1.775 -0.912 -1.196
N7 0.055 0.438 -1.396
C8 0.024 0.454 -2.811
Cl9 1.038 -0.846 -3.546
H10 -0.466 -0.835 3.168
H11 0.199 0.790 3.414
H12 1.292 -0.575 3.222
H13 -1.313 -0.950 1.142
H14 0.860 0.774 -0.881
H15 -0.988 0.281 -3.156
H16 0.422 1.387 -3.186